Acidities, calculated (isolated molecules, 298.15 K, ±0.5 kcal/mol)

CP(C)C1NCC2CCCC21:

| ion formed | atom | deprotonation enthalpy (kcal/mol) |
| --- | --- | --- |
| CP(C)C1[N-]CC2CCCC21 | N | 381.9 |

CP(C)C1NCCCC1C=NO:

| ion formed | atom | deprotonation enthalpy (kcal/mol) |
| --- | --- | --- |
| CP(C)C1NCCCC1C=N[O-] | O | 358.0 |
| CP(C)C1[N-]CCCC1C=NO | N | 375.9 |

CP(C)C1c2cc(B(O)O)ccc2CCC1(CN)C(F)(F)F:

| ion formed | atom | deprotonation enthalpy (kcal/mol) |
| --- | --- | --- |
| CP(C)C1c2cc(B([O-])O)ccc2CCC1(CN)C(F)(F)F | O | 348.5 |
| CP(C)C1c2cc(B(O)O)ccc2CCC1(C[NH-])C(F)(F)F | N | 380.7 |